Calculated isomers of C8H14ClN3O4S2 (gas phase, 298.15 K, machine-learned potential, ±0.3 kcal/mol)

isomer,ΔH relative to the lowest isomer listed (kcal/mol)
CN(C)[C@@H](Sc1nc(Cl)no1)[C@@](C)(O)S(C)(=O)=O,0.0
CN(C)[C@@H](Sc1nc(Cl)no1)[C@](C)(O)S(C)(=O)=O,0.9